# Proton affinities of CC(C)(C)CC#CCO, calculated (isolated molecules, 298.15 K, ±0.5 kcal/mol)

| ion formed | atom | proton affinity (kcal/mol) |
| --- | --- | --- |
| CC(C)(C)CC#CC[OH2+] | O | 187.7 |